**Geometry (calculated, gas phase, Å, at the energy minimum)**

32
C8H18N4O2
H 0.6623 1.4232 -2.2417
N -0.3854 -1.0033 -1.4760
H 4.1733 1.1914 1.2312
O 0.5739 2.1056 -1.5499
H 1.6730 0.7485 1.6940
C 0.0658 -0.3652 -0.2422
N 3.6155 0.3851 0.9923
O 2.2806 -0.8549 -0.9677
H -0.0774 -1.9678 -1.4456
H 1.0029 -0.8766 -2.9356
C -2.1939 0.6342 0.3700
H -0.2613 1.4082 0.9116
N 0.1595 -0.3897 -2.6563
N -0.7591 1.8026 -1.1225
C -0.7317 0.9240 0.0448
H -1.9360 0.0753 2.4382
H 0.2896 -0.9785 1.8149
H 3.9891 -0.0114 0.1390
H -2.1093 -2.1006 0.3087
C 2.2343 0.7703 0.7578
H -1.7245 -2.3602 2.0062
C -2.3573 -0.3468 1.5206
H -0.5383 -0.4765 -3.3809
H 0.3640 -2.2933 0.6619
H -3.4161 -0.5259 1.7088
C 1.5908 -0.1749 -0.2346
H -2.6943 1.5791 0.5950
H -1.1221 2.7033 -0.8330
C -0.1718 -1.3729 0.9066
C -1.6433 -1.6469 1.1850
H -2.6554 0.2262 -0.5297
H 2.1025 1.7685 0.3292
SMILES: NCC(=O)[C@@]1(NN)CCCC[C@@H]1NO

29
C10H16O2S
H 0.4105 -0.8389 4.3979
C -0.3629 -1.5330 0.4039
H -1.4705 1.3035 2.0414
H -0.8167 -2.5190 0.2882
C -0.7149 0.7279 1.5055
C -1.0417 -1.2775 2.8264
O -0.0600 2.1852 -2.4893
H -1.7808 -0.8015 3.4726
C 0.5522 1.2199 -2.1063
C 0.3646 -0.9243 3.3154
H -2.2292 -0.7344 1.0980
H 1.0971 -1.6634 2.9964
C -0.2565 -0.8368 -0.9459
H 0.0149 2.3736 0.3142
H -1.2513 -0.7136 -1.3861
H 0.3357 -1.4357 -1.6367
C 0.3848 0.5438 -0.7698
C 1.6604 1.1573 -4.1593
H 1.3825 0.3991 -0.3483
H 0.7214 1.1633 -4.7065
H 2.3890 0.5239 -4.6517
H -1.4174 1.5973 -0.3157
H -1.2064 -2.3556 2.8632
H 0.6465 -1.6896 0.7921
O 1.4751 0.5922 -2.8576
S 0.7807 0.6850 2.5629
H 2.0287 2.1768 -4.0794
C -0.4554 1.4014 0.1637
C -1.1804 -0.7269 1.4110
SMILES: COC(=O)[C@@H]1CC[C@H]2CCS[C@H]2C1